## Conformers (calculated, gas phase, atoms numbered as in the SMILES, hydrogens last, ±0.4 kJ/mol)

### FCNc1c[nH]c(OC(F)(F)F)c1

conformer	shape	relative energy (kJ/mol)
1	F1-C2-N3-C4 -66°; C2-N3-C4-C5 19°; N6-C7-O8-C9 102°; C7-O8-C9-F10 -58°	0.0
2	F1-C2-N3-C4 -68°; C2-N3-C4-C5 -131°; N6-C7-O8-C9 -101°; C7-O8-C9-F10 -63°	3.2
3	F1-C2-N3-C4 -66°; C2-N3-C4-C5 155°; N6-C7-O8-C9 180°; C7-O8-C9-F10 -59°	10.8
4	F1-C2-N3-C4 165°; C2-N3-C4-C5 -7°; N6-C7-O8-C9 179°; C7-O8-C9-F10 -179°	26.9

### FCNc1ncn[nH]1

conformer	shape	relative energy (kJ/mol)
1	F1-C2-N3-C4 -65°; C2-N3-C4-N5 -174°	0.0
2	F1-C2-N3-C4 -76°; C2-N3-C4-N5 -23°	2.4